# Torsional profiles, computed (gas phase, the rest relaxed at each angle, atoms numbered as in the SMILES, hydrogens last, ±0.4 kJ/mol)

## C[C@@H](F)c1ccccc1

| C1-C2-C4-C5 angle (degrees) | torsional energy (kJ/mol) |
| --- | --- |
| -120 | 1 |
| -60 | 1 |
| 0 | 5 |
| 60 | 1 |
| 120 | 1 |
| 180 | 5 |

## CC#C[C@@H](C)CC=O

| C3-C4-C6-C7 angle (degrees) | torsional energy (kJ/mol) |
| --- | --- |
| -120 | 24 |
| -60 | 5 |
| 0 | 17 |
| 60 | 0 |
| 120 | 13 |
| 180 | 2 |